## Conformers, computed (gas phase, atoms numbered as in the SMILES, hydrogens last, ±0.4 kJ/mol)

### Cc1ccc(/C=C/[C@@H](C=O)C(F)F)cc1

conformer: shape, energy above the lowest (kJ/mol)
1: C4-C5-C6-C7 176°; C6-C7-C8-C9 112°; C7-C8-C9-O10 97°; C7-C8-C11-F12 174°, 0.00
2: C4-C5-C6-C7 174°; C6-C7-C8-C9 108°; C7-C8-C9-O10 133°; C7-C8-C11-F12 68°, 0.26
3: C4-C5-C6-C7 165°; C6-C7-C8-C9 114°; C7-C8-C9-O10 -111°; C7-C8-C11-F12 -59°, 2.05
4: C4-C5-C6-C7 -165°; C6-C7-C8-C9 141°; C7-C8-C9-O10 32°; C7-C8-C11-F12 67°, 2.95
5: C4-C5-C6-C7 18°; C6-C7-C8-C9 137°; C7-C8-C9-O10 -4°; C7-C8-C11-F12 64°, 7.00

### Cc1ccc(/C=C\[C@@H](C=O)CF)cc1

1: C4-C5-C6-C7 -135°; C6-C7-C8-C9 119°; C7-C8-C9-O10 119°; C7-C8-C11-F12 65°, 0.00
2: C4-C5-C6-C7 46°; C6-C7-C8-C9 119°; C7-C8-C9-O10 117°; C7-C8-C11-F12 66°, 0.05
3: C4-C5-C6-C7 146°; C6-C7-C8-C9 102°; C7-C8-C9-O10 -117°; C7-C8-C11-F12 -59°, 1.47
4: C4-C5-C6-C7 44°; C6-C7-C8-C9 124°; C7-C8-C9-O10 95°; C7-C8-C11-F12 174°, 2.92
5: C4-C5-C6-C7 135°; C6-C7-C8-C9 -25°; C7-C8-C9-O10 150°; C7-C8-C11-F12 -59°, 8.50

### Cc1ccc(/C=C\[C@@H](C=O)OC(F)(F)F)cc1

1: C4-C5-C6-C7 141°; C6-C7-C8-C9 107°; C7-C8-C9-O10 -91°; C7-C8-O11-C12 155°; C8-O11-C12-F13 -65°, 0.00
2: C4-C5-C6-C7 141°; C6-C7-C8-C9 107°; C7-C8-C9-O10 -90°; C7-C8-O11-C12 156°; C8-O11-C12-F13 55°, 0.03
3: C4-C5-C6-C7 -43°; C6-C7-C8-C9 110°; C7-C8-C9-O10 -68°; C7-C8-O11-C12 96°; C8-O11-C12-F13 63°, 1.74
4: C4-C5-C6-C7 48°; C6-C7-C8-C9 112°; C7-C8-C9-O10 113°; C7-C8-O11-C12 147°; C8-O11-C12-F13 -68°, 9.26
5: C4-C5-C6-C7 -131°; C6-C7-C8-C9 111°; C7-C8-C9-O10 113°; C7-C8-O11-C12 147°; C8-O11-C12-F13 173°, 9.34